Calculated positions (bohr), relaxed molecules. Atoms in the order of the SMILES, hydrogens last

C1: at (-3.398, -3.076, -3.346)
O2: at (-1.896, -1.116, -4.400)
C3: at (-1.697, 1.047, -2.869)
O4: at (-4.073, 2.064, -2.296)
C5: at (-0.187, 2.937, -4.423)
F6: at (-1.650, 3.741, -6.446)
C7: at (-0.312, 0.510, -0.423)
C8: at (-1.040, 1.606, 1.851)
C9: at (0.325, 1.122, 4.044)
C10: at (2.439, -0.448, 4.019)
C11: at (3.864, -1.015, 6.408)
C12: at (3.165, -1.522, 1.723)
C13: at (1.809, -1.054, -0.473)
H14: at (-5.345, -2.463, -3.091)
H15: at (-3.330, -4.626, -4.690)
H16: at (-2.642, -3.702, -1.533)
H17: at (-4.725, 2.743, -3.853)
H18: at (1.519, 2.059, -5.159)
H19: at (0.265, 4.580, -3.273)
H20: at (-2.680, 2.819, 1.900)
H21: at (-0.266, 1.978, 5.805)
H22: at (5.858, -1.344, 6.022)
H23: at (3.711, 0.537, 7.749)
H24: at (3.117, -2.706, 7.318)
H25: at (4.805, -2.743, 1.659)
H26: at (2.367, -1.928, -2.234)

Bonds of each atom but hydrogen, with their lengths:
C1: O2 2.685, H14 2.057, H15 2.053, H16 2.062
O2: C1 2.685, C3 2.657
C3: O2 2.657, O4 2.647, C5 2.875, C7 2.862
O4: C3 2.647, H17 1.819
C5: C3 2.875, F6 2.623, H18 2.055, H19 2.056
F6: C5 2.623
C7: C3 2.862, C8 2.627, C13 2.636
C8: C7 2.627, C9 2.628, H20 2.040
C9: C8 2.628, C10 2.633, H21 2.045
C10: C9 2.633, C11 2.839, C12 2.637
C11: C10 2.839, H22 2.057, H23 2.057, H24 2.060
C12: C10 2.637, C13 2.623, H25 2.046
C13: C7 2.636, C12 2.623, H26 2.044

Aromatic bonds: C7:C8, C7:C13, C8:C9, C9:C10, C10:C12, C12:C13

SMILES: CO[C@](O)(CF)c1ccc(C)cc1

N1: at (-5.315, -7.843, -0.936)
C2: at (-5.051, -5.991, 0.199)
C3: at (-4.748, -3.737, 1.667)
C4: at (-3.808, -1.657, 0.692)
C5: at (-2.860, 0.422, -0.253)
C6: at (-0.165, 1.089, -0.280)
C7: at (1.682, -0.528, 0.700)
C8: at (4.212, 0.143, 0.645)
C9: at (4.877, 2.448, -0.403)
F10: at (7.324, 3.100, -0.460)
C11: at (3.107, 4.093, -1.391)
C12: at (0.577, 3.394, -1.321)
H13: at (-5.335, -3.818, 3.624)
H14: at (-4.162, 1.767, -1.090)
H15: at (1.130, -2.324, 1.503)
H16: at (5.662, -1.085, 1.389)
H17: at (3.708, 5.870, -2.193)
H18: at (-0.837, 4.654, -2.088)

Bonds of each atom but hydrogen, with their lengths:
N1: C2 2.188
C2: N1 2.188, C3 2.707
C3: C2 2.707, C4 2.482, H13 2.045
C4: C3 2.482, C5 2.473
C5: C4 2.473, C6 2.776, H14 2.051
C6: C5 2.776, C7 2.643, C12 2.636
C7: C6 2.643, C8 2.618, H15 2.043
C8: C7 2.618, C9 2.618, H16 2.041
C9: C8 2.618, F10 2.533, C11 2.611
F10: C9 2.533
C11: C9 2.611, C12 2.626, H17 2.040
C12: C6 2.636, C11 2.626, H18 2.043

Double bonds: C3=C4, C4=C5
Triple bond: N1#C2
Aromatic bonds: C6:C7, C6:C12, C7:C8, C8:C9, C9:C11, C11:C12

SMILES: N#CC=C=Cc1ccc(F)cc1

F1: at (-4.047, -5.675, 3.696)
C2: at (-5.342, -4.062, 2.262)
F3: at (-6.481, -2.438, 3.808)
F4: at (-7.062, -5.312, 0.984)
O5: at (-3.827, -2.866, 0.576)
C6: at (-1.905, -1.460, 1.595)
C7: at (-0.313, -0.231, 0.077)
C8: at (1.704, 1.247, 1.178)
N9: at (3.393, 2.542, 0.027)
O10: at (3.039, 2.353, -2.626)
C11: at (4.866, 3.740, -3.792)
F12: at (4.756, 6.165, -3.179)
F13: at (7.171, 2.915, -3.267)
F14: at (4.463, 3.506, -6.245)
H15: at (-1.790, -1.426, 3.635)
H16: at (-0.515, -0.333, -1.949)
H17: at (1.893, 1.333, 3.215)

Bonds of each atom but hydrogen, with their lengths:
F1: C2 2.517
C2: F1 2.517, F3 2.515, F4 2.481, O5 2.563
F3: C2 2.515
F4: C2 2.481
O5: C2 2.563, C6 2.590
C6: O5 2.590, C7 2.520, H15 2.044
C7: C6 2.520, C8 2.732, H16 2.039
C8: C7 2.732, N9 2.420, H17 2.048
N9: C8 2.420, O10 2.683
O10: N9 2.683, C11 2.573
C11: O10 2.573, F12 2.504, F13 2.504, F14 2.497
F12: C11 2.504
F13: C11 2.504
F14: C11 2.497

Double bonds: C6=C7, C8=N9

C6=C7 E: O5 and C8 on opposite sides
C8=N9 Z: C7 and O10 on the same side

SMILES: FC(F)(F)O/C=C/C=N\OC(F)(F)F

C1: at (1.263, 2.753, 3.955)
C2: at (-0.539, 1.042, 3.500)
C3: at (-2.633, 1.467, 1.711)
C4: at (-2.478, 1.422, -0.821)
C5: at (-0.287, 0.895, -2.374)
C6: at (2.203, 0.335, -1.990)
C7: at (3.292, -0.042, -4.428)
C8: at (1.401, 0.323, -6.118)
O9: at (-0.786, 0.890, -4.914)
S10: at (-0.682, -1.745, 5.336)
C11: at (-1.337, -4.075, 2.933)
H12: at (1.234, 4.557, 2.994)
H13: at (2.755, 2.380, 5.299)
H14: at (-4.476, 1.759, 2.553)
H15: at (-4.183, 1.762, -1.897)
H16: at (3.135, 0.232, -0.190)
H17: at (5.223, -0.502, -4.859)
H18: at (1.310, 0.259, -8.144)
H19: at (-1.589, -5.859, 3.924)
H20: at (0.233, -4.237, 1.619)
H21: at (-3.060, -3.614, 1.915)

Bonds of each atom but hydrogen, with their lengths:
C1: C2 2.526, H12 2.044, H13 2.042
C2: C1 2.526, C3 2.787, S10 3.340
C3: C2 2.787, C4 2.537, H14 2.047
C4: C3 2.537, C5 2.737, H15 2.045
C5: C4 2.737, C6 2.581, O9 2.589
C6: C5 2.581, C7 2.697, H16 2.030
C7: C6 2.697, C8 2.562, H17 2.031
C8: C7 2.562, O9 2.560, H18 2.029
O9: C5 2.589, C8 2.560
S10: C2 3.340, C11 3.411
C11: S10 3.411, H19 2.056, H20 2.054, H21 2.054

Double bonds: C1=C2, C3=C4
Aromatic bonds: C5:C6, C5:O9, C6:C7, C7:C8, C8:O9

C3=C4 Z: C2 and C5 on the same side

SMILES: C=C(/C=C\c1ccco1)SC